**Computed acidities (isolated molecules, 298.15 K, machine-learned potential, ±0.5 kcal/mol)**

C=C(C)C(O)CC(C)=O:

ion formed: atom | deprotonation enthalpy (kcal/mol)
C=C(C)C(O)[CH-]C(C)=O: C | 353.5
C=C(C)C(O)CC([CH2-])=O: C | 354.2
C=C(C)C([O-])CC(C)=O: O | 361.7

C=C(C)CC(=O)CC(O)CO:

C=C(C)[CH-]C(=O)CC(O)CO: C | 339.3
C=C(C)CC(=O)[CH-]C(O)CO: C | 346.5
C=C(C)CC(=O)CC([O-])CO: O | 351.5
C=C(C)CC(=O)CC(O)C[O-]: O | 355.3